# Calculated geometry (isolated molecules, Å, at the energy minimum)

40
C13H19N5O3
H 3.1392 -2.7985 1.3636
C -0.3624 2.9211 -0.8578
C -0.9194 -1.0152 0.2134
C -4.0137 1.4254 0.4949
H -4.9502 1.0146 0.8481
O 1.1989 0.5140 1.6301
H 2.3764 -1.7749 3.4783
C -2.7586 2.1535 -1.2378
C -0.7388 -2.5068 0.0321
H 0.9026 1.5261 0.0484
C -1.9283 2.1498 0.9659
H -2.6587 2.3325 -2.3005
H -1.1160 -0.6381 1.2045
N 1.4114 -1.6548 0.9783
C 0.4300 -1.5849 -0.0675
H 2.5741 -0.0109 3.6124
N -3.9226 1.6535 -0.8140
H 2.2937 0.0255 -0.8701
O -0.0270 -0.0613 -3.7261
H -0.8098 -3.1319 0.9095
N 0.6533 1.8825 -0.8694
C 1.6843 -0.6006 1.7945
H 3.6509 -0.9578 2.5784
O 0.9638 -1.4925 -1.3492
H -1.0771 -2.9435 -0.8945
C 2.0948 -2.9367 1.1018
H 2.0496 -3.4286 0.1345
C 2.6282 -0.8617 2.9426
H 2.0986 -0.3965 -2.5855
N -0.2241 1.0006 -2.8061
H -0.6501 0.1660 -4.4179
H -0.4546 3.3254 -1.8644
C 0.5907 0.8898 -1.8176
C 1.5740 -0.2433 -1.6466
H -1.3869 -0.4763 -0.5969
C -1.7015 2.4251 -0.3782
H -1.1516 2.3226 1.7034
N -3.0786 1.6494 1.4194
H 1.6218 -3.5769 1.8476
H -0.0062 3.7143 -0.2015

Structure: CC(=O)N(C)C1(OC/C(=N\O)NCc2cncnc2)CC1

41
C12H24ClN2OP
H 1.4651 2.7909 -1.6594
H 0.0886 1.3866 3.0864
H -2.3753 2.1443 -2.2235
H -1.7400 -2.0697 -0.3919
H 1.3269 -3.1991 -2.3513
C 1.3846 2.0142 -2.4200
H -1.9135 1.5570 -0.1171
H 1.3778 2.4897 -3.4016
H 1.1872 -3.6004 -0.6361
H -1.4672 -1.5039 -2.0527
C -0.5612 -0.6739 3.2689
C 0.8357 0.9971 0.4394
H -2.3365 -0.0494 -0.6027
C 0.5157 0.3857 3.0234
H 2.3044 0.6622 1.8996
H -0.6267 -2.9255 -1.4441
H -0.0990 -1.6042 3.6067
H 2.2375 1.3437 -2.3639
H -0.7515 -1.5079 1.3299
H -2.2102 -1.6517 2.2972
C -0.2058 0.3460 -0.5132
Cl 0.2875 2.6725 0.8622
N -1.9160 0.2435 1.4276
H 1.2304 0.3303 3.8457
H -1.2223 2.9730 -3.2586
H 1.7297 1.1793 -0.1351
H 2.7423 -3.0612 -1.3058
C 1.3911 -1.4735 -1.0600
H -1.2112 -0.3368 4.0799
C 1.6660 -2.9339 -1.3504
C -0.9941 -1.9453 -1.1727
C -1.6505 0.5150 0.0281
H -1.6301 1.0460 1.9670
C 1.3064 0.2638 1.7154
C -1.3430 2.4814 -2.2920
O 2.3181 -0.6756 -1.0847
C -1.3905 -0.9778 2.0328
H -1.1360 3.2037 -1.5039
H 1.4501 -0.7857 1.4551
P -0.1769 1.0573 -2.3033
N 0.1124 -1.1076 -0.7216

Structure: CC(=O)N(C)[C@@]1(P(C)C)CNCCCC[C@@H]1Cl

41
C12H24ClN2OP
H 0.7880 0.0823 1.5778
H -3.1896 1.9366 -0.4827
H 1.4195 -1.5273 2.5984
H -1.8357 2.7975 0.2562
H -1.5527 -2.0728 2.9992
C 0.0795 -0.9978 -0.8722
H -2.4702 1.9131 -3.8740
C 2.3855 0.6926 -1.9883
H -2.6418 2.9757 -2.4655
H 2.7218 -0.2799 -1.6273
H 3.2664 1.3156 -2.1503
H 1.8597 0.5809 -2.9312
H -0.5896 -0.8020 3.7241
Cl -1.4948 -1.8571 -1.1648
N -1.2245 -0.4624 1.7656
H 3.3762 2.0986 0.3314
C 0.5303 -2.1504 2.4700
O -0.4820 0.8407 -2.9333
H -0.3124 1.4297 1.5988
H 2.8446 0.5083 0.8788
C -0.1870 0.4083 1.2255
C 0.5480 -2.7844 1.0775
H 0.4491 -0.8896 -1.8825
C -2.2354 1.8093 0.0150
H 0.6223 -2.9423 3.2166
H 1.8989 -1.3404 0.1995
C -0.7441 -1.3675 2.8017
H 1.4006 -2.6293 -0.8610
N -1.3335 1.0659 -0.8570
P 1.3328 1.6083 -0.7922
C -2.5853 1.9393 -2.7962
H 2.0905 1.9852 1.5228
C 2.5045 1.5155 0.6329
H -2.4101 1.2549 0.9317
H -3.5128 1.4412 -2.5179
H 1.2317 -3.6338 1.1179
C -0.1167 0.4316 -0.2998
H -0.4334 -3.2031 0.8455
H -1.6466 -1.0035 1.0240
C 1.0317 -1.9308 -0.1085
C -1.3836 1.2432 -2.2059

Structure: CC(=O)N(C)[C@@]1(P(C)C)CNCCCC[C@H]1Cl

36
C10H17N5O3S
C 0.0545 2.0203 1.5872
C 2.5066 -1.1040 1.6253
N -0.1906 1.7098 0.1836
H -0.6080 3.5070 -2.6034
N 2.7056 -1.3741 2.9624
H -2.8192 0.9725 0.0284
H -0.4044 0.3649 -1.3514
O -2.6976 -0.3512 -1.5701
C -0.1226 -2.2688 -1.0621
H -3.5727 -0.1376 -1.8964
N 1.1303 -1.5106 -0.9911
C -1.0259 -2.0178 0.1406
H 1.9706 -2.0592 -0.9225
C 1.1462 -0.3652 -0.1789
O -0.1538 3.9228 -0.2228
O 1.3218 -0.6510 1.2748
C -0.4848 2.5375 -2.1337
H -0.0743 1.1263 2.1852
N 3.9028 -1.8037 3.1666
H 1.9779 0.2870 -0.4401
H -1.3659 1.9236 -2.3163
H 0.1204 -3.3274 -1.1328
H -0.6595 -1.9956 -1.9714
H -1.9670 -2.5474 -0.0126
C -0.2000 0.3393 -0.2853
C -0.2610 2.7870 -0.6588
N 3.5111 -1.3225 0.8004
H -0.6350 2.7946 1.9123
C -1.3050 -0.5166 0.3594
C -2.6607 -0.0919 -0.1687
H -0.5547 -2.4288 1.0325
H 0.3725 2.0334 -2.5807
H 1.0681 2.3946 1.7322
H -1.3126 -0.3228 1.4322
H -3.4405 -0.6600 0.3453
S 4.7275 -1.8642 1.7305

Structure: CC(=O)N(C)[C@@H]1[C@@H](CO)CCN[C@@H]1Oc1nnsn1

36
C10H17N5O3S
C 0.8416 -0.8489 0.1386
H -1.6452 1.6118 3.0566
H 1.4358 1.9082 2.7977
N 1.5403 -1.1554 1.3635
H -0.5390 3.2413 1.9044
N 2.3118 -2.8760 -0.9207
H -1.3998 2.6761 0.4733
H 2.6798 -0.2606 2.8457
H -0.8242 1.6036 -3.8467
H -1.7839 0.1639 -3.4552
H 2.2904 -1.7971 1.1331
N 2.8350 -3.8553 -1.5913
O -1.9703 1.7569 2.1666
C -0.5584 0.9581 -1.8623
C -1.4303 1.1254 -3.0857
N -1.1083 0.3706 -0.7671
H 2.8186 0.5531 1.2827
O 0.6047 1.3478 -1.8685
H 0.3618 0.5273 3.0697
C 0.9412 -2.9290 -0.9682
C -0.9295 2.3529 1.3999
C 1.0113 1.0142 2.3365
N 0.3893 -3.9151 -1.6471
H 0.8843 1.9153 0.3974
H -0.9481 -0.3817 1.1298
C 0.2172 1.4022 1.0931
H -2.4203 -1.2713 -0.7528
O 0.1857 -2.0389 -0.3499
H 1.4894 -0.4762 -0.6591
C -2.4532 -0.1812 -0.7262
C 2.1201 0.0479 1.9645
H -3.0395 0.1748 -1.5646
S 1.6253 -4.7760 -2.2259
C -0.2943 0.1260 0.4194
H -2.2998 1.7469 -2.8755
H -2.9397 0.1382 0.1945

Structure: CC(=O)N(C)[C@@H]1[C@@H](CO)CCN[C@H]1Oc1nnsn1

36
C10H17N5O3S
N 0.7440 -3.3656 -3.5704
C 0.0363 -1.5669 -2.5179
C 0.7113 1.4256 0.4997
H 2.8042 1.2963 0.9727
O -0.0018 -0.6896 -1.5341
H -0.2593 1.6292 -1.4447
H 3.6303 0.6356 -1.2140
O -0.2125 0.4044 3.2903
H -2.1529 -0.0437 -0.3946
N 2.2282 -0.7733 -0.6310
H -1.7885 -1.7437 -0.0364
S -0.4144 -2.6856 -4.5225
H 0.5853 1.9271 1.4635
H -2.4021 -0.0865 4.2628
C 0.4149 -0.0608 0.7733
H -2.9193 -0.8507 0.9672
C -2.4785 -0.3110 3.2048
H 0.6864 -2.0238 -0.1024
H 1.0855 -0.3299 1.5899
C 2.1894 1.5408 0.1052
C -1.1166 -0.0542 2.6011
H -2.7926 -1.3453 3.0759
H -3.2359 0.3311 2.7566
N -0.9257 -0.3458 1.2824
H -1.5085 2.7483 0.8037
H 2.0481 0.8906 -1.9495
H 2.4179 2.5682 -0.1833
C -0.1923 2.1502 -0.4941
C 0.8551 -0.9793 -0.3585
H 0.2406 3.1384 -0.6828
H 2.5652 -1.4642 -1.2857
N 0.8901 -2.6441 -2.5012
O -1.5320 2.2858 -0.0370
N -0.7583 -1.4340 -3.5640
C -2.0011 -0.7680 0.4001
C 2.5592 0.5944 -1.0252

Structure: CC(=O)N(C)[C@@H]1[C@H](CO)CCN[C@@H]1Oc1nnsn1